# Isomers of C7H11NO2S, calculated (gas phase, 298.15 K, machine-learned potential, ±2 kJ/mol)

isomer,relative enthalpy (kJ/mol)
C=C[C@@H](S)C[C@@H](C=C)[N+](=O)[O-],335.4
C=C[C@@H](N)S/C=C\CC(=O)O,33.5
CS(=O)(=O)[C@@H]1CCC[C@H]1C#N,2.0
CS(=O)(=O)[C@@H]1CC[C@@H](C#N)C1,0.0